Relaxed molecules, computed positions (Å). Atoms in the order of the SMILES, hydrogens last

# CC(=O)[C@H]1COC(=O)[C@@H]1Oc1ccccc1

Bonds of each atom but hydrogen, with their lengths:
C1: C2 1.502, H17 1.090, H18 1.085, H19 1.091
C2: C1 1.502, O3 1.211, C4 1.518
O3: C2 1.211
C4: C2 1.518, C5 1.522, C9 1.526, H20 1.092
C5: C4 1.522, O6 1.442, H21 1.087, H22 1.084
O6: C5 1.442, C7 1.347
C7: O6 1.347, O8 1.194, C9 1.532
O8: C7 1.194
C9: C4 1.526, C7 1.532, O10 1.401, H23 1.097
O10: C9 1.401, C11 1.375
C11: O10 1.375, C12 1.389, C16 1.392
C12: C11 1.389, C13 1.393, H24 1.079
C13: C12 1.393, C14 1.388, H25 1.081
C14: C13 1.388, C15 1.393, H26 1.080
C15: C14 1.393, C16 1.387, H27 1.081
C16: C11 1.392, C15 1.387, H28 1.081

Double bonds: C2=O3, C7=O8
Aromatic bonds: C11:C12, C11:C16, C12:C13, C13:C14, C14:C15, C15:C16

Angles: C1–C2–O3 123°, C1–C2–C4 116°, O3–C2–C4 121°, C2–C4–C5 114°, C2–C4–C9 113°, C5–C4–C9 102°, C4–C5–O6 106°, C5–O6–C7 111°, O6–C7–O8 124°, O6–C7–C9 109°, O8–C7–C9 127°, C4–C9–C7 102°, C4–C9–O10 111°, C7–C9–O10 114°, C9–O10–C11 118°, O10–C11–C12 124°, O10–C11–C16 115°, C12–C11–C16 121°, C11–C12–C13 119°, C12–C13–C14 121°, C13–C14–C15 119°, C14–C15–C16 120°, C11–C16–C15 120°

atom  x (Å)   y (Å)   z (Å)
C1    -2.410  1.426   -1.014
C2    -1.171  2.274   -1.043
O3    -1.149  3.418   -0.646
C4    0.085   1.606   -1.573
C5    1.232   2.565   -1.859
O6    2.436   1.787   -1.704
C7    2.197   0.684   -0.969
O8    3.032   -0.125  -0.699
C9    0.722   0.663   -0.556
O10   0.140   -0.610  -0.625
C11   0.119   -1.377  0.516
C12   1.031   -1.244  1.555
C13   0.910   -2.071  2.669
C14   -0.093  -3.028  2.741
C15   -0.988  -3.162  1.682
C16   -0.887  -2.338  0.571
H17   -2.199  0.475   -0.525
H18   -3.209  1.954   -0.503
H19   -2.712  1.197   -2.037
H20   -0.154  1.007   -2.454
H21   1.241   3.386   -1.146
H22   1.224   2.958   -2.869
H23   0.647   1.074   0.458
H24   1.852   -0.547  1.483
H25   1.622   -1.972  3.477
H26   -0.174  -3.668  3.607
H27   -1.770  -3.907  1.723
H28   -1.575  -2.423  -0.258

# N#C[C@H]1O[C@H]1CCO

Bonds of each atom but hydrogen, with their lengths:
N1: C2 1.157
C2: N1 1.157, C3 1.449
C3: C2 1.449, O4 1.425, C5 1.468, H9 1.081
O4: C3 1.425, C5 1.429
C5: C3 1.468, O4 1.429, C6 1.498, H10 1.085
C6: C5 1.498, C7 1.523, H11 1.091, H12 1.091
C7: C6 1.523, O8 1.416, H13 1.092, H14 1.089
O8: C7 1.416, H15 0.960

Triple bond: N1#C2

Angles: N1–C2–C3 178°, C2–C3–O4 116°, C2–C3–C5 119°, O4–C3–C5 59°, C3–O4–C5 62°, C3–C5–O4 59°, C3–C5–C6 122°, O4–C5–C6 117°, C5–C6–C7 112°, C6–C7–O8 113°

atom  x (Å)   y (Å)   z (Å)
N1    0.297   2.183   1.874
C2    0.291   1.956   0.740
C3    0.250   1.623   -0.670
O4    1.471   1.158   -1.240
C5    0.404   0.221   -1.076
C6    0.608   -0.876  -0.076
C7    -0.716  -1.493  0.355
O8    -1.615  -0.538  0.889
H9    -0.323  2.307   -1.281
H10   -0.079  -0.056  -2.007
H11   1.236   -1.650  -0.520
H12   1.142   -0.479  0.788
H13   -0.526  -2.299  1.067
H14   -1.228  -1.925  -0.504
H15   -1.214  -0.131  1.661